Distorted molecules: calculated positions (Å), displacements from the relaxed shape (Å), forces (eV/Å, ±0.009) and work on the way back, half of force times distance (eV); atoms in the order of the SMILES, hydrogens last

NC[C@@H](CC1CC1)c1ccc(C(F)(F)F)cc1:

atom x y z dx dy dz Fx Fy Fz work
N1 1.14 -2.88 2.03 0.05 0.05 0.03 -3.05 -1.96 -4.55 0.19
C2 1.41 -1.63 1.41 0.00 -0.01 -0.03 -0.44 2.15 1.48 0.03
C3 0.19 -1.16 0.51 -0.07 -0.04 -0.04 3.16 2.54 1.85 0.20
C4 -1.04 -0.90 1.33 -0.01 0.03 -0.02 -0.36 -4.39 -1.54 0.05
C5 -2.21 -0.58 0.50 0.00 0.02 0.03 -1.09 -0.70 -1.75 0.03
C6 -3.56 -0.99 0.86 0.02 0.02 -0.04 -0.86 -1.25 0.38 0.03
C7 -2.93 -1.74 -0.35 -0.02 -0.02 -0.11 2.95 -0.01 8.27 0.48
C8 0.65 0.15 -0.18 -0.02 0.02 0.00 0.44 -0.58 0.33 0.01
C9 1.02 1.32 0.56 0.06 0.01 0.05 -0.95 0.32 -2.00 0.08
C10 1.33 2.52 -0.14 0.00 0.06 0.02 -0.04 -3.38 -2.75 0.13
C11 1.41 2.48 -1.61 0.00 0.02 -0.06 -1.93 -4.35 5.29 0.20
C12 1.84 3.65 -2.21 -0.01 -0.04 0.07 0.74 2.62 -3.94 0.19
F13 3.18 3.62 -2.46 0.01 -0.06 0.05 -0.71 0.27 -0.02 0.01
F14 1.56 4.77 -1.59 -0.03 -0.03 0.00 0.27 0.53 1.03 0.01
F15 1.19 3.80 -3.42 -0.06 0.00 0.05 0.80 -0.21 -0.02 0.02
C16 1.08 1.26 -2.28 -0.05 -0.04 -0.02 1.14 2.21 0.26 0.08
C17 0.77 0.12 -1.58 0.01 -0.02 -0.01 -0.22 1.02 1.18 0.02
H18 1.20 -3.60 1.23 0.07 0.03 -0.05 -0.23 1.07 1.95 0.04
H19 1.75 -3.15 2.69 -0.02 0.04 -0.01 2.60 -0.87 2.61 0.06
H20 1.55 -0.91 2.28 0.01 0.01 0.00 -0.28 -0.39 -1.10 0.00
H21 2.36 -1.64 0.91 0.02 -0.04 0.05 0.12 0.30 -0.74 0.02
H22 0.11 -1.93 -0.19 0.03 -0.03 0.01 -0.73 -1.17 -1.51 0.00
H23 -0.82 -0.21 2.03 0.06 -0.07 -0.06 0.57 2.72 2.45 0.15
H24 -1.21 -1.85 1.88 0.02 0.00 -0.02 -0.17 0.54 -0.14 0.00
H25 -2.18 0.35 0.00 -0.04 0.02 0.07 0.26 0.78 -0.56 0.02
H26 -4.41 -0.37 0.69 0.00 -0.02 0.02 -0.15 0.61 -0.48 0.01
H27 -3.71 -1.49 1.81 -0.04 0.05 -0.03 0.32 -0.35 -0.36 0.01
H28 -3.28 -1.59 -1.24 0.00 -0.04 0.00 -1.99 1.08 -5.42 0.02
H29 -2.55 -2.72 -0.06 0.00 0.01 0.00 -0.25 0.43 -0.48 0.00
H30 0.89 1.37 1.63 0.01 0.04 0.04 0.14 -0.16 0.32 0.00
H31 1.62 3.37 0.38 0.08 0.00 -0.01 0.29 1.49 0.79 -0.01
H32 1.18 1.28 -3.34 -0.02 -0.01 -0.01 -0.12 -0.23 -0.41 0.00
H33 0.57 -0.79 -2.09 0.03 -0.03 0.04 -0.24 -0.69 -0.42 0.00

Sum of the work: 2.09 eV. Energy above the relaxed shape: 2.09 eV

O=CC(=O)CC(=O)C(F)(F)F:

atom x y z dx dy dz Fx Fy Fz work
O1 -2.19 -1.22 -0.26 -0.14 0.04 -0.14 3.63 -1.94 -1.91 0.16
C2 -1.29 -1.79 -0.96 0.03 -0.11 0.02 -3.75 0.77 -0.51 0.10
C3 0.20 -1.49 -0.88 0.01 -0.06 0.06 1.59 -1.57 -2.98 0.03
O4 0.99 -1.93 -1.75 0.09 0.06 -0.02 -2.48 0.75 1.95 0.11
C5 0.65 -0.60 0.16 -0.03 -0.10 0.02 1.38 3.87 -1.76 0.23
C6 0.14 0.92 -0.16 0.00 0.03 -0.06 -0.12 -2.69 1.33 0.08
O7 -0.37 1.22 -1.20 -0.01 -0.04 -0.07 0.50 0.44 0.73 0.04
C8 0.29 1.86 1.11 -0.01 -0.01 0.02 -0.57 0.72 -2.02 0.02
F9 1.55 2.05 1.46 -0.03 0.14 -0.01 0.26 -0.58 0.28 0.05
F10 -0.14 3.04 0.66 -0.04 -0.04 -0.12 -0.45 0.03 0.98 0.05
F11 -0.40 1.43 2.17 0.02 0.00 0.04 0.41 0.35 -0.84 0.01
H12 -1.62 -2.45 -1.89 0.04 -0.17 -0.06 0.83 1.00 1.88 0.12
H13 0.27 -0.90 1.06 -0.08 -0.05 -0.06 -0.64 -0.43 2.54 0.04
H14 1.75 -0.43 0.12 -0.02 0.04 0.00 -0.61 -0.71 0.34 0.01

Sum of the work: 1.06 eV. Energy above the relaxed shape: 1.02 eV